**Reaction energies, calculated (isolated molecules, 298.15 K, machine-learned potential, ±0.5 kcal/mol)**

reaction                                                                heat of reaction (kcal/mol)
C=CN(C)CCF + hydrogen chloride (Cl) → CC(Cl)N(C)CCF                     -16.1
C=CN(C)CCF + hydrogen bromide (Br) → CC(Br)N(C)CCF                      -19.1
C=CN(C)CCF + hydrogen chloride (Cl) → CN(CCF)CCCl                       -7.7
C=CN(C)CCF + hydrogen ([H][H]) → CCN(C)CCF                              -23.9
C=CN(C)CCF + water (O) → CC(O)N(C)CCF                                   -11.4
C=CN(C)CCF + chlorine (ClCl) → C=CN(C)C(Cl)CF + hydrogen chloride (Cl)  -32.0
C=CN(C)CCF + 1,3-butadiene (C=CC=C) → CN(CCF)C1CC=CCC1                  -32.6
C=CN(C)CCF + chlorine (ClCl) → C=CN(C)CC(F)Cl + hydrogen chloride (Cl)  -31.6
C=CN(C)CCO + hydrogen ([H][H]) → CCN(C)CCO                              -25.2
C=CN(C)CCO + hydrogen chloride (Cl) → CC(Cl)N(C)CCO                     -16.8
C=CN(C)CCO + hydrogen bromide (Br) → CC(Br)N(C)CCO                      -19.8
C=CN(C)CCO + bromine (BrBr) → CN(CCO)C(Br)CBr                           -29.8
C=CN(C)CCO + water (O) → CC(O)N(C)CCO                                   -11.2
C=CN(C)CCO + chlorine (ClCl) → C=CN(C)CC(O)Cl + hydrogen chloride (Cl)  -33.3
C=CN(C)CCO + chlorine (ClCl) → C=CN(C)C(Cl)CO + hydrogen chloride (Cl)  -33.8
C=CN(C)CCO + water (O) → CN(CCO)CCO                                     -2.8
C=CN(C)CCOC + water (O) → COCCN(C)CCO                                   -3.6
C=CN(C)CCOC + chlorine (ClCl) → C=CN(C)CCOCCl + hydrogen chloride (Cl)  -32.1
C=CN(C)CCOC + bromine (BrBr) → COCCN(C)C(Br)CBr                         -27.4
C=CN(C)CCOC + hydrogen chloride (Cl) → COCCN(C)CCCl                     -7.2
C=CN(C)CCOC + hydrogen ([H][H]) → CCN(C)CCOC                            -23.2
C=CN(C)CCOC + methane (C) → C=CN(C)C + CCOC                             3.7
C=CN(C)CCOC + hydrogen chloride (Cl) → COCCN(C)C(C)Cl                   -15.6
C=CN(C)CCOC + water (O) → COCCN(C)C(C)O                                 -11.4
C=CN(C)CN + water (O) → CN(CN)CCO                                       -3.8
C=CN(C)CN + hydrogen bromide (Br) → CC(Br)N(C)CN                        -18.8
C=CN(C)CN + hydrogen chloride (Cl) → CC(Cl)N(C)CN                       -15.7
C=CN(C)CN + water (O) → CC(O)N(C)CN                                     -11.9
C=CN(C)CN + chlorine (ClCl) → C=CN(C)C(N)Cl + hydrogen chloride (Cl)    -34.3
C=CN(C)CN + 1,3-butadiene (C=CC=C) → CN(CN)C1CC=CCC1                    -31.8
C=CN(C)CN + bromine (BrBr) → CN(CN)C(Br)CBr                             -28.0
C=CN(C)CN + hydrogen bromide (Br) → CN(CN)CCBr                          -9.8